## Bonds broken and formed, computed (gas phase, 298.15 K, bond dissociation enthalpies in kcal/mol, ±0.5 kcal/mol)

O=CCC=CCO + O → OC=CCO + CC=O: ΔH 5.6 kcal/mol
  broken: C-C in O=CCC=CCO 94.0, O-H in O 118.6
  formed: C-O in OC=CCO 111.7, C-H in CC=O 95.3